Reaction enthalpies from bond strengths (computed, isolated molecules, 298.15 K, bond dissociation enthalpies in kcal/mol, machine-learned potential, ±0.5 kcal/mol)

CC(O)=CN + chloromethane, CCl -> CC=C(C)O + NCl; broken C-N in CC(O)=CN 103.0, C-Cl in chloromethane, CCl 83.6; formed C-C in CC=C(C)O 102.3, N-Cl in NCl 61.3; ΔH 186.6 - 163.6 = 23.0 kcal/mol

CC(O)=COC(F)(F)F + hydrogen, [H][H] -> fluoroform, FC(F)F + CC(O)=CO; broken C-O in CC(O)=COC(F)(F)F 67.8, H-H in hydrogen, [H][H] 104.1; formed C-H in fluoroform, FC(F)F 106.6, O-H in CC(O)=CO 70.4; ΔH 171.9 - 177.0 = -5.1 kcal/mol